## Enthalpies of isomers, calculated (isolated molecules, 298.15 K, ±1.1 kJ/mol)

### C14H13NO3

| isomer | relative enthalpy (kJ/mol) |
| --- | --- |
| Nc1ccc(C(=O)/C=C\[C@H](O)c2ccco2)cc1 | 0 |
| Nc1ccc(C(=O)/C=C/[C@H](O)c2ccco2)cc1 | 1 |

### C14H19N3

| isomer | relative enthalpy (kJ/mol) |
| --- | --- |
| c1ccc(/N=N/[C@H]2CC[C@@H]3NCC[C@@H]3C2)cc1 | 0 |
| c1ccc(/N=N/[C@H]2CC[C@H]3NCC[C@@H]3C2)cc1 | 22 |

### C14H16O2

| isomer | relative enthalpy (kJ/mol) |
| --- | --- |
| O=C(/C=C/[C@H](O)c1ccccc1)C1CCC1 | 0 |
| O=C(/C=C\[C@H](O)c1ccccc1)C1CCC1 | 1 |

### C4H8F2O2

| isomer | relative enthalpy (kJ/mol) |
| --- | --- |
| O[C@H](CF)[C@H](O)CF | 0 |
| O[C@@H](CF)[C@H](O)CF | 0 |